Relaxed molecules, calculated positions (Å). Atoms in the order of the SMILES, hydrogens last

O=C(CCO)NCc1ccc(Cl)cc1

26
O=C(CCO)NCc1ccc(Cl)cc1
O 1.529 0.413 -1.503
C 1.488 0.932 -0.393
C 1.748 2.408 -0.180
C 1.602 3.189 -1.477
O 2.580 2.823 -2.424
N 1.232 0.215 0.726
C 0.962 -1.212 0.689
C -0.510 -1.535 0.648
C -1.285 -1.131 -0.441
C -2.643 -1.411 -0.485
C -3.228 -2.104 0.568
Cl -4.923 -2.458 0.518
C -2.478 -2.520 1.658
C -1.118 -2.228 1.689
H 2.767 2.522 0.195
H 1.069 2.798 0.581
H 1.737 4.252 -1.280
H 0.595 3.046 -1.878
H 2.442 1.880 -2.577
H 1.096 0.711 1.588
H 1.420 -1.675 1.561
H 1.458 -1.595 -0.202
H -0.815 -0.602 -1.260
H -3.246 -1.104 -1.327
H -2.951 -3.061 2.464
H -0.528 -2.549 2.538

Bonds of each atom but hydrogen, with their lengths:
O1: C2 1.226
C2: O1 1.226, C3 1.514, N6 1.353
C3: C2 1.514, C4 1.521, H15 1.092, H16 1.092
C4: C3 1.521, O5 1.410, H17 1.089, H18 1.093
O5: C4 1.410, H19 0.965
N6: C2 1.353, C7 1.453, H20 1.004
C7: N6 1.453, C8 1.508, H21 1.088, H22 1.089
C8: C7 1.508, C9 1.396, C14 1.391
C9: C8 1.396, C10 1.387, H23 1.082
C10: C9 1.387, C11 1.390, H24 1.080
C11: C10 1.390, Cl12 1.732, C13 1.387
Cl12: C11 1.732
C13: C11 1.387, C14 1.391, H25 1.080
C14: C8 1.391, C13 1.391, H26 1.083

O[C@H](Cc1ccc(F)cc1)[C@H](O)C1CC1

30
O[C@H](Cc1ccc(F)cc1)[C@H](O)C1CC1
O 2.614 -1.366 -0.631
C 1.289 -0.938 -0.379
C 0.459 -0.975 -1.666
C -0.989 -0.654 -1.432
C -1.504 0.608 -1.731
C -2.832 0.926 -1.467
C -3.640 -0.037 -0.895
F -4.925 0.261 -0.634
C -3.171 -1.301 -0.586
C -1.841 -1.599 -0.859
C 1.298 0.440 0.268
O 1.986 1.292 -0.653
C 1.959 0.438 1.614
C 1.684 1.594 2.537
C 1.099 0.240 2.825
H 3.050 -0.627 -1.067
H 0.869 -1.645 0.339
H 0.567 -1.974 -2.089
H 0.892 -0.267 -2.375
H -0.854 1.352 -2.172
H -3.240 1.899 -1.699
H -3.838 -2.028 -0.146
H -1.462 -2.586 -0.628
H 0.265 0.786 0.386
H 2.280 2.065 -0.166
H 2.951 0.007 1.636
H 2.483 1.948 3.169
H 1.003 2.359 2.189
H 1.509 -0.325 3.647
H 0.038 0.111 2.667

Bonds of each atom but hydrogen, with their lengths:
O1: C2 1.415, H16 0.962
C2: O1 1.415, C3 1.532, C11 1.522, H17 1.092
C3: C2 1.532, C4 1.501, H18 1.090, H19 1.092
C4: C3 1.501, C5 1.395, C10 1.395
C5: C4 1.395, C6 1.391, H20 1.082
C6: C5 1.391, C7 1.381, H21 1.080
C7: C6 1.381, F8 1.345, C9 1.383
F8: C7 1.345
C9: C7 1.383, C10 1.390, H22 1.080
C10: C4 1.395, C9 1.390, H23 1.082
C11: C2 1.522, O12 1.431, C13 1.500, H24 1.096
O12: C11 1.431, H25 0.960
C13: C11 1.500, C14 1.505, C15 1.498, H26 1.082
C14: C13 1.505, C15 1.503, H27 1.078, H28 1.082
C15: C13 1.498, C14 1.503, H29 1.078, H30 1.080

C2 [C@H]: H17, C3, C11 anticlockwise seen from O1
C11 [C@H]: H24, O12, C13 anticlockwise seen from C2

COC(=O)/C(COC(F)(F)F)=N/O

19
COC(=O)/C(COC(F)(F)F)=N/O
C -0.490 -1.470 2.914
O -0.472 -1.458 1.480
C 0.331 -0.538 0.957
O 0.985 0.249 1.597
C 0.369 -0.556 -0.534
C 1.019 0.600 -1.241
O 0.058 1.401 -1.949
C -0.596 2.302 -1.204
F -1.447 2.940 -1.985
F -1.286 1.737 -0.203
F 0.219 3.200 -0.645
N -0.112 -1.586 -1.124
O 0.025 -1.492 -2.495
H -1.206 -2.236 3.184
H 0.498 -1.710 3.298
H -0.797 -0.500 3.293
H 1.568 1.207 -0.526
H 1.685 0.231 -2.013
H -0.355 -2.319 -2.802

Bonds of each atom but hydrogen, with their lengths:
C1: O2 1.434, H14 1.083, H15 1.087, H16 1.086
O2: C1 1.434, C3 1.328
C3: O2 1.328, O4 1.207, C5 1.492
O4: C3 1.207
C5: C3 1.492, C6 1.503, N12 1.281
C6: C5 1.503, O7 1.437, H17 1.087, H18 1.084
O7: C6 1.437, C8 1.340
C8: O7 1.340, F9 1.320, F10 1.341, F11 1.335
F9: C8 1.320
F10: C8 1.341
F11: C8 1.335
N12: C5 1.281, O13 1.381
O13: N12 1.381, H19 0.961

C5=N12 E: C3 and O13 on opposite sides

COCCP(=O)(OC)OC

23
COCCP(=O)(OC)OC
C 2.513 0.481 -3.120
O 1.758 1.077 -2.090
C 1.075 0.109 -1.325
C 0.253 0.845 -0.287
P -0.728 -0.256 0.723
O -1.551 -1.216 -0.013
O -1.558 0.675 1.708
C -2.883 1.068 1.328
O 0.362 -0.859 1.691
C -0.040 -1.896 2.598
H 3.013 1.281 -3.658
H 3.261 -0.206 -2.716
H 1.868 -0.070 -3.811
H 0.423 -0.495 -1.964
H 1.790 -0.565 -0.840
H 0.895 1.441 0.359
H -0.440 1.521 -0.790
H -3.331 1.524 2.204
H -2.844 1.796 0.519
H -3.457 0.201 1.011
H -0.634 -1.471 3.404
H 0.871 -2.327 2.997
H -0.613 -2.654 2.070

Bonds of each atom but hydrogen, with their lengths:
C1: O2 1.409, H11 1.086, H12 1.093, H13 1.094
O2: C1 1.409, C3 1.410
C3: O2 1.410, C4 1.515, H14 1.095, H15 1.096
C4: C3 1.515, P5 1.787, H16 1.088, H17 1.091
P5: C4 1.787, O6 1.463, O7 1.589, O9 1.578
O6: P5 1.463
O7: P5 1.589, C8 1.433
C8: O7 1.433, H18 1.084, H19 1.089, H20 1.087
O9: P5 1.578, C10 1.435
C10: O9 1.435, H21 1.088, H22 1.084, H23 1.087

NC(=O)C(=O)c1ccc(C(F)(F)F)cc1

21
NC(=O)C(=O)c1ccc(C(F)(F)F)cc1
N -0.708 -4.248 0.238
C -0.045 -3.115 -0.061
O 1.133 -3.053 -0.356
C -0.968 -1.881 -0.005
O -2.167 -2.074 0.045
C -0.402 -0.509 -0.036
C -1.294 0.535 -0.305
C -0.854 1.847 -0.315
C 0.484 2.121 -0.043
C 0.952 3.547 0.000
F 2.245 3.659 -0.314
F 0.800 4.073 1.224
F 0.265 4.322 -0.844
C 1.377 1.095 0.235
C 0.939 -0.225 0.231
H -1.706 -4.212 0.341
H -0.231 -5.124 0.140
H -2.328 0.297 -0.505
H -1.538 2.653 -0.536
H 2.412 1.320 0.441
H 1.631 -1.027 0.425

Bonds of each atom but hydrogen, with their lengths:
N1: C2 1.346, H16 1.004, H17 1.002
C2: N1 1.346, O3 1.216, C4 1.542
O3: C2 1.216
C4: C2 1.542, O5 1.215, C6 1.484
O5: C4 1.215
C6: C4 1.484, C7 1.399, C15 1.397
C7: C6 1.399, C8 1.384, H18 1.080
C8: C7 1.384, C9 1.393, H19 1.080
C9: C8 1.393, C10 1.501, C14 1.388
C10: C9 1.501, F11 1.335, F12 1.341, F13 1.336
F11: C10 1.335
F12: C10 1.341
F13: C10 1.336
C14: C9 1.388, C15 1.391, H20 1.079
C15: C6 1.397, C14 1.391, H21 1.077

CO[C@](O)(CF)c1ccncc1

22
CO[C@](O)(CF)c1ccncc1
C -1.416 0.008 2.065
O -1.458 -0.828 0.916
C -1.041 -0.203 -0.269
O -1.775 0.958 -0.539
C -1.276 -1.228 -1.371
F -2.641 -1.362 -1.568
C 0.430 0.157 -0.232
C 1.340 -0.727 0.338
C 2.689 -0.400 0.323
N 3.175 0.724 -0.212
C 2.291 1.562 -0.756
C 0.919 1.328 -0.797
H -2.081 0.861 1.954
H -0.402 0.365 2.257
H -1.744 -0.609 2.896
H -2.667 0.670 -0.763
H -0.834 -0.881 -2.302
H -0.872 -2.195 -1.082
H 1.000 -1.643 0.803
H 3.417 -1.070 0.762
H 2.697 2.469 -1.182
H 0.248 2.044 -1.245

Bonds of each atom but hydrogen, with their lengths:
C1: O2 1.422, H13 1.087, H14 1.092, H15 1.086
O2: C1 1.422, C3 1.403
C3: O2 1.403, O4 1.400, C5 1.523, C7 1.515
O4: C3 1.400, H16 0.964
C5: C3 1.523, F6 1.386, H17 1.087, H18 1.087
F6: C5 1.386
C7: C3 1.515, C8 1.391, C12 1.389
C8: C7 1.391, C9 1.388, H19 1.082
C9: C8 1.388, N10 1.336, H20 1.082
N10: C9 1.336, C11 1.334
C11: N10 1.334, C12 1.392, H21 1.081
C12: C7 1.389, C11 1.392, H22 1.079

O=C(O)c1ccc(Cc2ccccc2)o1

25
O=C(O)c1ccc(Cc2ccccc2)o1
O 0.136 3.277 -3.909
C 0.144 2.074 -3.946
O 0.195 1.367 -5.096
C 0.102 1.186 -2.789
C 0.108 -0.169 -2.667
C 0.052 -0.438 -1.269
C 0.018 0.775 -0.650
C -0.045 1.191 0.780
C -0.070 0.002 1.702
C -1.280 -0.582 2.069
C -1.305 -1.705 2.888
C -0.113 -2.257 3.347
C 1.099 -1.681 2.984
C 1.119 -0.558 2.165
O 0.048 1.775 -1.564
H 0.219 2.022 -5.804
H 0.148 -0.871 -3.480
H 0.039 -1.396 -0.779
H -0.934 1.806 0.927
H 0.817 1.824 0.999
H -2.208 -0.153 1.712
H -2.250 -2.146 3.169
H -0.131 -3.129 3.986
H 2.028 -2.103 3.340
H 2.063 -0.111 1.884

Bonds of each atom but hydrogen, with their lengths:
O1: C2 1.204
C2: O1 1.204, O3 1.351, C4 1.459
O3: C2 1.351, H16 0.965
C4: C2 1.459, C5 1.360, O15 1.360
C5: C4 1.360, C6 1.425, H17 1.075
C6: C5 1.425, C7 1.362, H18 1.076
C7: C6 1.362, C8 1.491, O15 1.355
C8: C7 1.491, C9 1.505, H19 1.091, H20 1.092
C9: C8 1.505, C10 1.393, C14 1.393
C10: C9 1.393, C11 1.390, H21 1.083
C11: C10 1.390, C12 1.391, H22 1.080
C12: C11 1.391, C13 1.390, H23 1.081
C13: C12 1.390, C14 1.390, H24 1.081
C14: C9 1.393, C13 1.390, H25 1.082
O15: C4 1.360, C7 1.355

CNC(=O)[C@H](N)c1ccc(OC)cc1

28
CNC(=O)[C@H](N)c1ccc(OC)cc1
C -1.189 2.610 2.957
N -0.084 2.137 2.155
C 0.411 0.892 2.294
O 0.047 0.097 3.145
C 1.478 0.506 1.265
N 2.108 1.694 0.693
C 0.814 -0.326 0.190
C 0.566 -1.682 0.424
C -0.079 -2.458 -0.519
C -0.495 -1.892 -1.727
O -1.120 -2.736 -2.591
C -1.566 -2.183 -3.813
C -0.256 -0.546 -1.976
C 0.392 0.227 -1.010
H -1.140 2.128 3.929
H -1.116 3.687 3.082
H -2.149 2.366 2.502
H 0.266 2.671 1.377
H 2.174 -0.137 1.810
H 2.708 2.131 1.381
H 2.695 1.427 -0.087
H 0.870 -2.122 1.364
H -0.274 -3.507 -0.345
H -2.285 -1.379 -3.643
H -0.730 -1.802 -4.403
H -2.049 -2.992 -4.349
H -0.566 -0.084 -2.900
H 0.563 1.277 -1.206

Bonds of each atom but hydrogen, with their lengths:
C1: N2 1.445, H15 1.086, H16 1.087, H17 1.090
N2: C1 1.445, C3 1.347, H18 1.006
C3: N2 1.347, O4 1.220, C5 1.532
O4: C3 1.220
C5: C3 1.532, N6 1.461, C7 1.513, H19 1.093
N6: C5 1.461, H20 1.012, H21 1.012
C7: C5 1.513, C8 1.398, C14 1.387
C8: C7 1.398, C9 1.381, H22 1.081
C9: C8 1.381, C10 1.397, H23 1.081
C10: C9 1.397, O11 1.360, C13 1.390
O11: C10 1.360, C12 1.414
C12: O11 1.414, H24 1.092, H25 1.092, H26 1.084
C13: C10 1.390, C14 1.397, H27 1.079
C14: C7 1.387, C13 1.397, H28 1.082

C5 [C@H]: H19, N6, C7 anticlockwise seen from C3